Calculated forces (±0.009 eV/Å), one bond to hydrogen stretched or pressed. Atoms in the order of the SMILES, hydrogens last

| molecule | bond | relaxed length (Å) | length (Å) | force on H, away from its neighbour (eV/Å) | energy above the relaxed shape (eV) |
| --- | --- | --- | --- | --- | --- |
| CO[C@@](O)(CC1CCC1)[S@@](C)=O | C9–H24 | 1.090 | 1.003 | 3.687 | 0.147 |